# Isomers, calculated (isolated molecules, 298.15 K, from a machine-learned potential, ±0.9 kJ/mol)

## C11H17N5

isomer,relative enthalpy (kJ/mol)
CNc1nnc2c(n1)[C@H]1NCCC[C@@H]1CC2,0.0
CNc1nnc2c(n1)[C@H]1NCCC[C@H]1CC2,5.9

## C8H15Cl

isomer,relative enthalpy (kJ/mol)
C/C(=C\CCl)C(C)(C)C,0.0
C/C(=C/CCl)C(C)(C)C,16.1